Conformers (computed, gas phase, atoms numbered as in the SMILES, hydrogens last, from a machine-learned potential, ±0.1 kcal/mol)

CC(=O)CC(=O)/C=C\CC1CC1:

conformer	shape	ΔE (kcal/mol)
1	C1-C2-C4-C5 84°; C2-C4-C5-O6 -99°; C4-C5-C7-C8 164°; C7-C8-C9-C10 108°; C8-C9-C10-C11 -154°	0.00
2	C1-C2-C4-C5 81°; C2-C4-C5-O6 -107°; C4-C5-C7-C8 -170°; C7-C8-C9-C10 -107°; C8-C9-C10-C11 85°	0.35
3	C1-C2-C4-C5 84°; C2-C4-C5-O6 -103°; C4-C5-C7-C8 179°; C7-C8-C9-C10 -106°; C8-C9-C10-C11 153°	0.38
4	C1-C2-C4-C5 81°; C2-C4-C5-O6 -104°; C4-C5-C7-C8 -167°; C7-C8-C9-C10 147°; C8-C9-C10-C11 151°	0.58
5	C1-C2-C4-C5 82°; C2-C4-C5-O6 -101°; C4-C5-C7-C8 -169°; C7-C8-C9-C10 -89°; C8-C9-C10-C11 -152°	0.63

NCC(CN)=NO:

conformer	shape	ΔE (kcal/mol)
1	H8-N1-C2-C3 -71°; N1-C2-C3-C4 -63°; C2-C3-C4-N5 -12°; C3-C4-N5-H14 65°; C3-N6-O7-H16 -179°	0.00
2	H8-N1-C2-C3 167°; N1-C2-C3-C4 -60°; C2-C3-C4-N5 103°; C3-C4-N5-H14 -59°; C3-N6-O7-H16 -178°	0.47
3	H8-N1-C2-C3 -74°; N1-C2-C3-C4 -63°; C2-C3-C4-N5 -102°; C3-C4-N5-H14 174°; C3-N6-O7-H16 179°	1.17
4	H8-N1-C2-C3 -68°; N1-C2-C3-C4 -103°; C2-C3-C4-N5 177°; C3-C4-N5-H14 -58°; C3-N6-O7-H16 179°	1.28
5	H8-N1-C2-C3 56°; N1-C2-C3-C4 -64°; C2-C3-C4-N5 103°; C3-C4-N5-H14 66°; C3-N6-O7-H16 -178°	1.47